**Conformers (computed, gas phase, atoms numbered as in the SMILES, hydrogens last, ±0.4 kJ/mol)**

C#CO/C(=N\O)[C@@]1(C(N)=O)OCC[C@@H]1[C@@H](O)C(F)(F)F:

conformer  shape                                                                                                                        relative energy (kJ/mol)
1          C2-O3-C4-N5 -53°; C4-N5-O6-H22 178°; O3-C4-C7-C8 -57°; C4-C7-C8-N9 120°; C7-C8-N9-H23 -9°; hydrogen bond O16-H···O10 1.99 Å  0.00
2          C2-O3-C4-N5 66°; C4-N5-O6-H22 -178°; O3-C4-C7-C8 180°; C4-C7-C8-N9 103°; C7-C8-N9-H23 -4°; hydrogen bond O16-H···O10 1.85 Å  3.09
3          C2-O3-C4-N5 101°; C4-N5-O6-H22 5°; O3-C4-C7-C8 -58°; C4-C7-C8-N9 123°; C7-C8-N9-H23 -176°; hydrogen bond O16-H···O10 2.06 Å  8.80
4          C2-O3-C4-N5 56°; C4-N5-O6-H22 -179°; O3-C4-C7-C8 81°; C4-C7-C8-N9 118°; C7-C8-N9-H23 -2°; hydrogen bond O16-H···O10 2.09 Å   9.24

C#COC(=O)[C@@]1(C)CCCN1:

conformer  shape                              relative energy (kJ/mol)
1          C2-O3-C4-O5 0°; O3-C4-C6-C7 -63°   0.00
2          C2-O3-C4-O5 0°; O3-C4-C6-C7 -65°   0.37
3          C2-O3-C4-O5 -1°; O3-C4-C6-C7 -67°  0.51
4          C2-O3-C4-O5 0°; O3-C4-C6-C7 70°    1.67

C#COC(=O)[C@@]1(NC)SCC[C@H]1NC(C)=O:

conformer  shape                                                                                                                             relative energy (kJ/mol)
1          C2-O3-C4-O5 -3°; O3-C4-C6-N7 150°; C4-C6-N7-C8 171°; C11-C12-N13-C14 -129°; C12-N13-C14-C15 -174°                                 0.00
2          C2-O3-C4-O5 0°; O3-C4-C6-N7 -56°; C4-C6-N7-C8 85°; C11-C12-N13-C14 -143°; C12-N13-C14-C15 -174°                                   1.92
3          C2-O3-C4-O5 2°; O3-C4-C6-N7 -39°; C4-C6-N7-C8 -68°; C11-C12-N13-C14 -119°; C12-N13-C14-C15 177°; hydrogen bond N13-H···O5 2.22 Å  7.64
4          C2-O3-C4-O5 -2°; O3-C4-C6-N7 57°; C4-C6-N7-C8 56°; C11-C12-N13-C14 -90°; C12-N13-C14-C15 179°                                     8.61
5          C2-O3-C4-O5 -2°; O3-C4-C6-N7 161°; C4-C6-N7-C8 -65°; C11-C12-N13-C14 -112°; C12-N13-C14-C15 175°                                  10.28

C#COC(=O)[C@@H]1NC[C@@H](CC(F)F)[C@@]1(C)C(=O)C#N:

conformer  shape                                                                                             relative energy (kJ/mol)
1          C2-O3-C4-O5 3°; O3-C4-C6-N7 -165°; C8-C9-C10-C11 -165°; C9-C10-C11-F12 -59°; C9-C14-C16-O17 52°   0.00
2          C2-O3-C4-O5 4°; O3-C4-C6-N7 -160°; C8-C9-C10-C11 -76°; C9-C10-C11-F12 -58°; C9-C14-C16-O17 -114°  1.71
3          C2-O3-C4-O5 3°; O3-C4-C6-N7 -169°; C8-C9-C10-C11 -86°; C9-C10-C11-F12 -59°; C9-C14-C16-O17 112°   4.44
4          C2-O3-C4-O5 2°; O3-C4-C6-N7 176°; C8-C9-C10-C11 -162°; C9-C10-C11-F12 61°; C9-C14-C16-O17 56°     4.65
5          C2-O3-C4-O5 2°; O3-C4-C6-N7 -173°; C8-C9-C10-C11 -142°; C9-C10-C11-F12 -54°; C9-C14-C16-O17 85°   5.28